Proton affinity by substituent (computed, isolated molecules, 298.15 K, from a machine-learned potential, ±2 kJ/mol)

substituent: molecule, product, proton affinity (kJ/mol)
carboxy: C=CC(=O)OCC(=O)O, C=CC(=O)[OH+]CC(=O)O, 764
chloromethyl: C=CC(=O)OCCCl, C=CC(=O)[OH+]CCCl, 757
methoxycarbonyl: C=CC(=O)OCC(=O)OC, C=CC(=O)[OH+]CC(=O)OC, 785
2-furyl: C=CC(=O)OCc1ccco1, C=CC(=O)[OH+]Cc1ccco1, 768
propargyl: C#CCCOC(=O)C=C, C#CCC[OH+]C(=O)C=C, 763
methylthio: C=CC(=O)OCSC, C=CC(=O)[OH+]CSC, 765
methoxymethyl: C=CC(=O)OCCOC, C=CC(=O)[OH+]CCOC, 786
methyl: C=CC(=O)OCC, C=CC(=O)[OH+]CC, 756